# Heats of reaction, calculated (gas phase, 298.15 K, ±0.6 kcal/mol)

reaction	type	ΔH (kcal/mol)	ΔG (kcal/mol)
CP(C)C1(C)OCCO1 + chlorine, ClCl ⇌ CP(C)C1(C)OCC(Cl)O1 + hydrogen chloride, Cl	chlorination of a saturated carbon	-32.8	-31.5
CP(C)C1(C)OCCO1 + chlorine, ClCl ⇌ CP(CCl)C1(C)OCCO1 + hydrogen chloride, Cl	chlorination of a saturated carbon	-25.6	-25.2
CS(=O)C1(C)OCCO1 + chlorine, ClCl ⇌ CC1(S(=O)CCl)OCCO1 + hydrogen chloride, Cl	chlorination of a saturated carbon	-24.2	-23.6
CS(=O)C1(C)OCCO1 + chlorine, ClCl ⇌ CS(=O)C1(C)OCC(Cl)O1 + hydrogen chloride, Cl	chlorination of a saturated carbon	-32.1	-31.3
CSC1(C)OCCO1 + chlorine, ClCl ⇌ CSC1(C)OCC(Cl)O1 + hydrogen chloride, Cl	chlorination of a saturated carbon	-32.2	-31.3
CSC1(C)OCCO1 + hydrogen peroxide, OO ⇌ CS(=O)C1(C)OCCO1 + water, O	oxidation of the sulfur atom with hydrogen peroxide	-51.1	-49.4
CSC1(C)OCCO1 + chlorine, ClCl ⇌ CSC1(CCl)OCCO1 + hydrogen chloride, Cl	chlorination of a saturated carbon	-25.8	-25.4
C#CC(=C)C1CO1 + hydrogen bromide, Br ⇌ C#CC(CBr)C1CO1	addition of hydrogen bromide to the C=C bond	-12.7	-2.1
C#CC(=C)C1CO1 + water, O ⇌ C#CC(CO)C1CO1	addition of water to the C=C bond	-6.6	4.9
C#CC(=C)C1CO1 + water, O ⇌ C#CC(=C)C(O)CO	opening of the epoxide with water	-22.9	-12.0
C#CC(=C)C1CO1 + water, O ⇌ C#CC(C)(O)C1CO1	addition of water to the C=C bond	-10.3	1.3
C#CC(=C)C1CO1 + hydrogen, [H][H] ⇌ C=CC(=C)C1CO1	hydrogenation of the C#C bond to C=C	-42.3	-33.2
C#CC(=C)C1CO1 + chlorine, ClCl ⇌ C#CC(=C)C1OC1Cl + hydrogen chloride, Cl	chlorination of a saturated carbon	-30.5	-30.0
C#CC(=C)C1CO1 + methane, C ⇌ vinylacetylene, C#CC=C + methyloxirane, CC1CO1	exchange of groups with methane	4.7	2.8
C#CC(=C)C1CO1 + bromine, BrBr ⇌ C#CC(Br)(CBr)C1CO1	addition of bromine to the C=C bond	-21.8	-10.4
C=C(B(O)O)C1CO1 + methane, C ⇌ C=CB(O)O + methyloxirane, CC1CO1	exchange of groups with methane	8.8	5.9
C=C(B(O)O)C1CO1 + hydrogen, [H][H] ⇌ CC(B(O)O)C1CO1	hydrogenation of the C=C bond	-25.8	-17.7
C=C(B(O)O)C1CO1 + chlorine, ClCl ⇌ C=C(B(O)O)C1OC1Cl + hydrogen chloride, Cl	chlorination of a saturated carbon	-29.2	-28.7
C=C(B(O)O)C1CO1 + 1,3-butadiene, C=CC=C ⇌ OB(O)C1(C2CO2)CC=CCC1	Diels-Alder reaction with 1,3-butadiene	-34.1	-19.3
C=C(B(O)O)C1CO1 + water, O ⇌ OCC(B(O)O)C1CO1	addition of water to the C=C bond	-5.0	5.6
C=C(B(O)O)C1CO1 + water, O ⇌ CC(O)(B(O)O)C1CO1	addition of water to the C=C bond	-9.0	2.0
C=C(B(O)O)C1CO1 + hydrogen chloride, Cl ⇌ CC(Cl)(B(O)O)C1CO1	addition of hydrogen chloride to the C=C bond	-11.6	-1.3
C=C(B(O)O)C1CO1 + hydrogen bromide, Br ⇌ OB(O)C(CBr)C1CO1	addition of hydrogen bromide to the C=C bond	-13.5	-3.4
C=C(C#CC)C1CO1 + hydrogen, [H][H] ⇌ CC#CC(C)C1CO1	hydrogenation of the C=C bond	-27.3	-18.7
C=C(C#CC)C1CO1 + methane, C ⇌ vinyloxirane, C=CC1CO1 + CC#CC	exchange of groups with methane	6.1	5.1
C=C(C#CC)C1CO1 + hydrogen bromide, Br ⇌ CC#CC(C)(Br)C1CO1	addition of hydrogen bromide to the C=C bond	-14.4	-3.5
C=C(C#CC)C1CO1 + chlorine, ClCl ⇌ C=C(C#CC)C1OC1Cl + hydrogen chloride, Cl	chlorination of a saturated carbon	-30.8	-30.2
C=C(C#CC)C1CO1 + hydrogen chloride, Cl ⇌ CC#CC(CCl)C1CO1	addition of hydrogen chloride to the C=C bond	-10.5	0.0
C=C(C#CC)C1CO1 + water, O ⇌ C=C(C#CC)C(O)CO	opening of the epoxide with water	-22.5	-11.8
C=C(C#CC)C1CO1 + hydrogen, [H][H] ⇌ C=C(C=CC)C1CO1	hydrogenation of the C#C bond to C=C	-40.3	-30.3
C=C(C#CC)C1CO1 + water, O ⇌ CC#CC(C)(O)C1CO1	addition of water to the C=C bond	-10.3	1.3